**Bonds broken and formed, computed (gas phase, 298.15 K, bond dissociation enthalpies in kcal/mol, ±0.4 kcal/mol)**

CN(C)CCl + CCl -> CCN(C)CCl + Cl
Broken: C-H in CN(C)CCl 94.6, C-Cl in CCl 83.6
Formed: C-C in CCN(C)CCl 83.3, H-Cl in Cl 103.0
ΔH = 178.2 - 186.3 = -8.1 kcal/mol